**Bond lengths and angles, calculated (gas phase, atoms numbered as in the SMILES, hydrogens last)**

COC(=O)[C@@H]1CCC[C@@H]2C[C@](O)(/C=N\O)CC[C@H]21

bond,length (Å)
C1-O2,1.431
O2-C3,1.345
C3=O4,1.206
C3-C5,1.507
C5-C6,1.535
C6-C7,1.523
C7-C8,1.523
C8-C9,1.524
C9-C10,1.523
C10-C11,1.524
C11-O12,1.422
C11-C13,1.514
C13=N14,1.275
N14-O15,1.415
C11-C16,1.534
C16-C17,1.523
C17-C18,1.526
C18-C5,1.528
C18-C9,1.531

angle,value (degrees)
C1-O2-C3,114.4
O2-C3-O4,123.0
O2-C3-C5,111.7
O4-C3-C5,125.2
C3-C5-C6,108.1
C3-C5-C18,111.2
C6-C5-C18,111.4
C5-C6-C7,111.0
C6-C7-C8,110.9
C7-C8-C9,111.3
C8-C9-C10,111.1
C8-C9-C18,111.2
C10-C9-C18,110.4
C9-C10-C11,112.4

COC(=O)[C@@H]1CCC[C@@H]2CCC[C@H](NC(=O)c3nc[nH]n3)[C@@H]21

bond,length (Å)
C1-O2,1.436
O2-C3,1.337
C3=O4,1.207
C3-C5,1.514
C5-C6,1.529
C6-C7,1.524
C7-C8,1.524
C8-C9,1.529
C9-C10,1.530
C10-C11,1.525
C11-C12,1.523
C12-C13,1.529
C13-N14,1.452
N14-C15,1.350
C15=O16,1.218
C15-C17,1.494
C17:N18,1.367
N18:C19,1.315
C19:N20,1.343
N20:N21,1.347
C13-C22,1.540
C22-C5,1.547
C22-C9,1.539
N21:C17,1.320

angle,value (degrees)
C1-O2-C3,114.6
O2-C3-O4,123.6
O2-C3-C5,113.2
O4-C3-C5,123.3
C3-C5-C6,114.9
C3-C5-C22,108.7
C6-C5-C22,114.5
C5-C6-C7,110.8
C6-C7-C8,111.5
C7-C8-C9,110.9
C8-C9-C10,112.8
C8-C9-C22,113.4
C10-C9-C22,111.2
C9-C10-C11,112.7

COC(=O)[C@@H]1CCC[C@H]2CCC[C@@H](NC(=O)c3nc[nH]n3)[C@H]21

bond,length (Å)
C1-O2,1.431
O2-C3,1.342
C3=O4,1.208
C3-C5,1.509
C5-C6,1.536
C6-C7,1.522
C7-C8,1.525
C8-C9,1.528
C9-C10,1.531
C10-C11,1.525
C11-C12,1.525
C12-C13,1.522
C13-N14,1.450
N14-C15,1.351
C15=O16,1.217
C15-C17,1.493
C17:N18,1.366
N18:C19,1.315
C19:N20,1.344
N20:N21,1.346
C13-C22,1.537
C22-C5,1.538
C22-C9,1.540
N21:C17,1.321

angle,value (degrees)
C1-O2-C3,114.7
O2-C3-O4,123.2
O2-C3-C5,112.0
O4-C3-C5,124.8
C3-C5-C6,109.2
C3-C5-C22,113.7
C6-C5-C22,110.0
C5-C6-C7,111.2
C6-C7-C8,110.4
C7-C8-C9,112.3
C8-C9-C10,112.3
C8-C9-C22,111.0
C10-C9-C22,111.6
C9-C10-C11,111.7

COC(=O)[C@@H]1CCC[C@H]2CCC[C@]2(S(C)(=O)=O)C1

bond,length (Å)
C1-O2,1.431
O2-C3,1.343
C3=O4,1.207
C3-C5,1.513
C5-C6,1.542
C6-C7,1.528
C7-C8,1.539
C8-C9,1.525
C9-C10,1.535
C10-C11,1.539
C11-C12,1.537
C12-C13,1.545
C13-S14,1.807
S14-C15,1.773
S14=O16,1.437
S14=O17,1.438
C13-C18,1.532
C18-C5,1.526
C13-C9,1.550

angle,value (degrees)
C1-O2-C3,114.6
O2-C3-O4,123.0
O2-C3-C5,111.2
O4-C3-C5,125.8
C3-C5-C6,108.3
C3-C5-C18,107.9
C6-C5-C18,114.6
C5-C6-C7,113.9
C6-C7-C8,117.1
C7-C8-C9,117.8
C8-C9-C10,111.8
C8-C9-C13,120.2
C10-C9-C13,105.7
C9-C10-C11,106.6